Acidities, computed (gas phase, 298.15 K, ±0.02 eV)

CNC(=O)CS(C)=O:

ion formed: atom; deprotonation enthalpy (eV)
- C[N-]C(=O)CS(C)=O: N; 15.203
- CNC(=O)[CH-]S(C)=O: C; 15.356
- [CH2-]S(=O)CC(=O)NC: C; 15.808

CNC(=O)C[N+](=O)[O-]:

- CNC(=O)[CH-][N+](=O)[O-]: C; 14.421
- C[N-]C(=O)C[N+](=O)[O-]: N; 15.020

CNC(=O)Cc1ccc(C#N)cc1:

- CNC(=O)[CH-]c1ccc(C#N)cc1: C; 14.883
- C[N-]C(=O)Cc1ccc(C#N)cc1: N; 15.113

CNC(=O)Cc1ccc(C(F)(F)F)cc1:

- CNC(=O)[CH-]c1ccc(C(F)(F)F)cc1: C; 15.136
- C[N-]C(=O)Cc1ccc(C(F)(F)F)cc1: N; 15.227